Geometry (calculated, isolated molecules, Å, at the energy minimum)

C/C(=C/c1ccc(N)cc1)[Si](C)(C)C, C12H19NSi

Rotational constants (GHz): 1.145, 0.349, 0.315

33
C12H19NSi
C 2.4161 2.6615 0.3032
C -1.3429 -0.4679 -0.6948
H 2.1002 3.5982 0.7634
H 1.8994 -0.2025 -1.2445
H -0.9651 -5.0749 0.3048
H 3.3830 2.3913 0.7315
C -1.3409 -2.6200 -1.8154
H -0.6663 3.7772 0.6961
H -2.1830 1.4505 -1.2935
C -1.3443 -1.1446 0.5248
H -1.3487 -3.1930 -2.7340
H -0.9649 -5.1335 -1.3536
N -1.3496 -4.6843 -0.5392
C 0.9869 1.0897 2.4508
H -1.3360 -3.0331 1.5431
C 1.8871 -0.2749 -0.1559
H -1.6167 3.5436 -0.7728
Si 1.1822 1.2825 0.5984
C -1.3133 -3.2881 -0.5885
H 1.9627 0.9551 2.9214
H 2.9180 -0.4026 0.1819
C -0.4346 1.8281 -0.2038
C -1.3463 1.0071 -0.7541
H -1.3672 -0.5729 1.4425
H 0.3709 0.2288 2.7094
H 0.1299 3.8117 -0.8625
H 0.5260 1.9760 2.8900
H -1.3799 -0.7376 -2.8237
C -0.6619 3.3198 -0.2961
C -1.3270 -2.5321 0.5834
H 1.3261 -1.1687 0.1120
C -1.3651 -1.2347 -1.8624
H 2.5653 2.8443 -0.7621

C/C(=C\c1ccc(N)cc1)[Si](C)(C)C, C12H19NSi

Rotational constants (GHz): 1.593, 0.244, 0.229

33
C12H19NSi
N -3.5935 -1.8443 -4.0429
C 1.2426 0.7373 3.6314
H -3.2808 -2.5067 -4.7329
C -0.7090 -0.7635 -1.1531
H 2.0707 0.9148 4.3195
C -0.8171 1.5415 0.9239
H -0.9550 -2.0076 -4.3177
C 0.3407 -0.3968 -0.1906
H -0.4559 2.5181 1.2499
H -2.4114 -0.3474 0.0922
H 1.8352 3.3003 1.6808
H 3.3984 2.6905 2.2136
C -2.6396 -1.5308 -3.0727
C 3.1044 -0.4997 1.5419
H 2.9389 2.5768 0.5131
C -2.0781 -0.6801 -0.8793
H 0.7169 -1.3691 -2.6369
C -0.3356 -1.2692 -2.4035
C -1.2756 -1.6359 -3.3529
Si 1.8159 0.8168 1.8516
H -1.5080 1.1917 1.6945
H 3.9537 -0.3519 2.2112
C 0.3337 0.5807 0.7386
H 1.2427 -0.9954 -0.2847
H 3.4804 -0.4608 0.5188
H 2.7094 -1.5003 1.7208
C 2.5649 2.5027 1.5348
H -1.3845 1.6821 0.0047
H -4.0800 -0.9865 -1.5773
C -3.0270 -1.0562 -1.8190
H 0.8160 -0.2397 3.8619
H 0.4785 1.4903 3.8311
H -4.4922 -2.1018 -3.6708